## Electron affinities of radicals, computed (gas phase, 298.15 K, ±2 kJ/mol)

| radical | anion | electron affinity (kJ/mol) |
| --- | --- | --- |
| CC(C)(C[O])CC1CC1 | CC(C)(C[O-])CC1CC1 | 197 |
| CC(C)([CH]C(N)=O)CO | CC(C)([CH-]C(N)=O)CO | 200 |
| CC(C)(C[O])CF | CC(C)(C[O-])CF | 208 |
| CC(C)(C[O])Cc1ccccc1 | CC(C)(C[O-])Cc1ccccc1 | 212 |
| CC(C)(C[O])CCN | CC(C)(C[O-])CCN | 216 |
| CC(C)(C[O])CCl | CC(C)(C[O-])CCl | 218 |
| CC(C)([CH]C(=O)O)CO | CC(C)([CH-]C(=O)O)CO | 219 |
| CC(C)(C[O])CC=O | CC(C)(C[O-])CC=O | 222 |
| CC(C)(C[O])CC(F)(F)F | CC(C)(C[O-])CC(F)(F)F | 226 |
| CC(C)([CH]C=O)CO | CC(C)([CH-]C=O)CO | 228 |
| CC(C)([CH]S(C)(=O)=O)C(=O)O | CC(C)([CH-]S(C)(=O)=O)C(=O)O | 253 |
| CC(C)(C[O])CO | CC(C)(C[O-])CO | 255 |
| CC(C)(CO)CC[O] | CC(C)(CO)CC[O-] | 265 |
| CC(C)(C[O])CCO | CC(C)(C[O-])CCO | 271 |
| [CH2]S(=O)(=O)CC(C)(C)C(=O)O | [CH2-]S(=O)(=O)CC(C)(C)C(=O)O | 280 |
| CC(C)(CO)CC([NH])=O | CC(C)(CO)CC([NH-])=O | 323 |
| CC(C)(CO)CC([O])=O | CC(C)(CO)CC(=O)[O-] | 373 |
| CC(C)(CS(C)(=O)=O)C([O])=O | CC(C)(CS(C)(=O)=O)C(=O)[O-] | 397 |